# Calculated conformers of Cc1cc(CO[C@@H]2CCSC[C@@H]3CCCC[C@H]32)cnn1 (gas phase, atoms numbered as in the SMILES, hydrogens last, from a machine-learned potential, ±0.004 eV)

conformer: shape, ΔE (eV)
1: C3-C4-C5-O6 -43°; C4-C5-O6-C7 -72°; C5-O6-C7-C8 -78°; C11 on C12 equatorial; C7 on C17 equatorial, 0.000
2: C3-C4-C5-O6 5°; C4-C5-O6-C7 -179°; C5-O6-C7-C8 -84°; C11 on C12 equatorial; C7 on C17 equatorial, 0.034
3: C3-C4-C5-O6 -132°; C4-C5-O6-C7 -175°; C5-O6-C7-C8 -78°; C11 on C12 equatorial; C7 on C17 equatorial, 0.035
4: C3-C4-C5-O6 64°; C4-C5-O6-C7 69°; C5-O6-C7-C8 -106°; C11 on C12 equatorial; C7 on C17 equatorial, 0.043
5: C3-C4-C5-O6 178°; C4-C5-O6-C7 177°; C5-O6-C7-C8 64°; C11 on C12 equatorial; C7 on C17 equatorial, 0.096